Vibrations of CC(=O)C/C=C(/O)CB(O)O, C6H11BO4 (calculated, gas phase, harmonic)

Harmonic vibrations (cm^-1): 38, 46, 87, 108, 116, 136, 156, 236, 314, 339, 369, 413, 432, 455, 465, 496, 539, 607, 634, 659, 778, 786, 810, 813, 841, 877, 905, 990, 1037, 1044, 1107, 1128, 1137, 1200, 1215, 1222, 1234, 1298, 1360, 1378, 1400, 1426, 1454, 1462, 1470, 1472, 1486, 1733, 1770, 3028, 3044, 3058, 3076, 3112, 3114, 3142, 3168, 3672, 3823, 3850
Zero-point energy: 464 kJ/mol
Entropy at 298.15 K (vibrations below 60 cm^-1 counted as 60): 458.6 J/(mol K)
Rotational constants (GHz): 1.612, 0.691, 0.548